# Interaction energies, calculated (gas phase, molecules kept rigid in the shapes that they have in contact, zero with the same shapes far apart, ±0.1 kcal/mol)

## [O-][N+]#CCl and CNC (dimethylamine), Cl···N

| distance (Å) | energy (kcal/mol) |
| --- | --- |
| 2.37 | -2.3 |
| 2.57 | -5.0 |
| 2.77 | -5.6 |
| 2.97 | -5.3 |
| 3.17 | -4.6 |
| 3.47 | -3.5 |
| 3.77 | -2.6 |
| 4.27 | -1.6 |
| 4.77 | -1.0 |
| 5.77 | -0.4 |
| 6.77 | -0.2 |
| 8.77 | -0.1 |

## N#CCCS and c1ccccc1 (benzene), C···C

| distance (Å) | energy (kcal/mol) |
| --- | --- |
| 3.00 | -2.9 |
| 3.20 | -4.9 |
| 3.40 | -5.4 |
| 3.60 | -5.1 |
| 3.80 | -4.5 |
| 4.10 | -3.6 |
| 4.40 | -2.7 |
| 4.90 | -1.7 |
| 5.40 | -1.1 |
| 6.40 | -0.5 |
| 7.40 | -0.3 |
| 9.40 | -0.1 |

## Cl[C@@H]1CCN=N1 and NC=O (formamide), Cl···H

| distance (Å) | energy (kcal/mol) |
| --- | --- |
| 2.13 | -3.4 |
| 2.33 | -6.5 |
| 2.53 | -7.2 |
| 2.73 | -6.8 |
| 2.93 | -6.1 |
| 3.23 | -4.8 |
| 3.53 | -3.7 |
| 4.03 | -2.4 |
| 4.53 | -1.7 |
| 5.53 | -0.9 |
| 6.53 | -0.5 |
| 8.53 | -0.2 |